Calculated forces (hartree/bohr, ±0.00018) and positions (bohr), distorted molecules. Atoms in the order of the SMILES, hydrogens last

## O=CC[C@H](CCl)COc1ccccc1

Energy above the relaxed shape: 0.0216 hartree

atom Fx Fy Fz x y z
O1 -0.0024 0.0005 0.0002 4.576 -7.008 3.340
C2 -0.0094 0.0010 0.0024 5.724 -5.824 1.762
C3 -0.0360 -0.0056 -0.0052 4.730 -3.554 0.394
C4 0.0364 0.0385 0.0417 1.851 -3.033 0.959
C5 -0.0004 -0.0299 -0.0069 0.086 -4.958 0.038
Cl6 -0.0044 0.0012 -0.0039 0.374 -5.366 -3.316
C7 0.0239 0.0007 0.0158 1.198 -0.376 -0.012
O8 0.0015 -0.0377 0.0144 -1.262 0.199 0.754
C9 0.0127 0.0714 -0.0431 -2.269 2.362 0.116
C10 -0.0435 -0.0560 0.0429 -0.921 4.300 -1.372
C11 0.0381 0.0371 -0.0369 -2.206 6.429 -1.966
C12 -0.0338 0.0445 -0.0033 -4.633 6.854 -1.284
C13 -0.0139 -0.0086 0.0106 -5.894 5.116 0.136
C14 0.0013 -0.0191 0.0120 -4.734 2.879 0.816
H15 0.0149 -0.0038 -0.0041 7.630 -6.367 1.283
H16 0.0006 0.0070 0.0014 5.935 -1.978 0.896
H17 0.0072 -0.0017 0.0033 4.871 -3.825 -1.656
H18 -0.0001 -0.0072 -0.0277 1.657 -2.889 3.113
H19 -0.0098 0.0035 -0.0022 -1.827 -4.466 0.479
H20 0.0000 0.0040 0.0024 0.490 -6.828 0.799
H21 -0.0021 0.0038 -0.0084 1.404 -0.336 -2.043
H22 -0.0078 -0.0100 -0.0090 2.528 1.018 0.868
H23 0.0325 -0.0029 -0.0102 0.887 3.934 -2.020
H24 -0.0114 -0.0145 0.0125 -1.192 7.881 -3.129
H25 0.0090 -0.0205 0.0049 -5.557 8.682 -1.803
H26 -0.0016 -0.0005 -0.0008 -7.798 5.479 0.770
H27 -0.0017 0.0052 -0.0027 -5.672 1.438 1.947

## CC(C)C[C@H](O)[C@@H]1CO1

Energy above the relaxed shape: 0.1050 hartree

atom Fx Fy Fz x y z
C1 -0.0973 -0.0449 -0.0783 1.153 0.824 -4.295
C2 0.0306 -0.0420 -0.0134 -1.282 1.153 -2.549
C3 -0.0202 0.0155 0.0038 -2.656 3.548 -3.121
C4 -0.0396 -0.0623 0.0050 -0.346 1.077 0.210
C5 -0.2260 0.0484 0.0733 1.055 -1.492 1.079
O6 0.0282 -0.0268 -0.0512 -0.779 -3.437 0.768
C7 0.0174 0.1396 0.0163 1.602 -1.393 3.729
C8 -0.0092 -0.0892 0.1126 1.989 -3.409 5.205
O9 0.0257 -0.0009 -0.0241 -0.481 -2.028 5.464
H10 -0.0020 0.0051 0.0182 2.090 -1.011 -4.503
H11 0.0121 -0.0036 0.0517 0.490 1.115 -6.499
H12 0.0605 0.0600 0.0168 2.241 2.310 -3.967
H13 0.0187 0.0123 0.0130 -2.641 -0.438 -2.992
H14 0.0059 -0.0056 -0.0024 -4.339 3.773 -1.905
H15 0.0054 0.0054 -0.0064 -1.519 5.189 -2.664
H16 0.0092 -0.0002 0.0054 -3.391 3.649 -5.066
H17 0.0132 -0.0068 -0.0008 -2.037 1.394 1.424
H18 0.0369 0.0561 0.0018 0.973 2.368 0.732
H19 0.1474 -0.0376 -0.1121 2.391 -1.790 0.021
H20 -0.0092 0.0126 0.0266 -2.005 -3.561 2.036
H21 -0.0153 -0.0369 -0.0112 2.542 0.519 4.340
H22 0.0093 0.0026 0.0026 1.598 -5.276 4.426
H23 -0.0016 -0.0008 -0.0472 2.846 -3.362 7.226